Computed forces (±0.009 eV/Å), one bond to hydrogen stretched or pressed. Atoms in the order of the SMILES, hydrogens last

molecule,bond,relaxed length (Å),length (Å),"force on H, away from its neighbour (eV/Å)",energy above the relaxed shape (eV)
NCc1cccc(Cl)c1,C4–H14,1.08,1.41,-4.72,1.03
O=C1OCC[C@@H]1S,C6–H12,1.09,1.41,-4.49,1.00
C/N=C(/[SiH3])CF,Si4–H12,1.48,1.29,5.01,0.39
N#Cc1ccc(CC=[N+]=[N-])cc1,C8–H17,1.07,1.18,-2.86,0.17
C#CCCSCC=C,C4–H12,1.09,1.31,-3.93,0.53
CC(C)C(C)(O)O,C3–H14,1.09,1.42,-4.46,0.99
C/C(N)=C/[C@@H]1CO1,N3–H11,1.01,1.31,-5.39,1.12
CC(=O)NC=C=CC(C)(C)C,C10–H22,1.09,1.20,-2.61,0.16